Calculated conformers (isolated molecules, atoms numbered as in the SMILES, hydrogens last, from a machine-learned potential, ±0.4 kJ/mol):

**COC(=O)[C@H]1CCC[C@H](S)O1**

conformer: shape, energy above the lowest (kJ/mol)
- 1: C1-O2-C3-O4 0°; O2-C3-C5-C6 66°; C8-C9-S10-H23 173°; C3 on C5 equatorial; S10 on C9 axial, 0.00
- 2: C1-O2-C3-O4 1°; O2-C3-C5-C6 -97°; C8-C9-S10-H23 173°; C3 on C5 equatorial; S10 on C9 axial, 0.70
- 3: C1-O2-C3-O4 0°; O2-C3-C5-C6 61°; C8-C9-S10-H23 170°; C3 on C5 axial; S10 on C9 equatorial, 1.55
- 4: C1-O2-C3-O4 0°; O2-C3-C5-C6 -152°; C8-C9-S10-H23 174°; C3 on C5 axial; S10 on C9 equatorial, 3.30
- 5: C1-O2-C3-O4 -2°; O2-C3-C5-C6 -168°; C8-C9-S10-H23 -32°; C3 on C5 equatorial; S10 on C9 axial, 5.22

**COC(=O)[C@H]1CCC[C@@H](S)O1**

- 1: C1-O2-C3-O4 1°; O2-C3-C5-C6 -99°; C8-C9-S10-H23 -175°; C3 on C5 equatorial; S10 on C9 equatorial, 0.00
- 2: C1-O2-C3-O4 -2°; O2-C3-C5-C6 -168°; C8-C9-S10-H23 53°; C3 on C5 equatorial; S10 on C9 equatorial, 0.63
- 3: C1-O2-C3-O4 -7°; O2-C3-C5-C6 175°; C8-C9-S10-H23 39°; C3 on C5 axial; S10 on C9 axial, 1.65
- 4: C1-O2-C3-O4 -2°; O2-C3-C5-C6 -166°; C8-C9-S10-H23 -55°; C3 on C5 equatorial; S10 on C9 equatorial, 8.15
- 5: C1-O2-C3-O4 1°; O2-C3-C5-C6 72°; C8-C9-S10-H23 -58°; C3 on C5 equatorial; S10 on C9 equatorial, 8.58

**CNc1cc(CCO)ccc1Oc1ccc(C(=O)O)cc1**

- 1: C1-N2-C3-C4 16°; C4-C5-C6-C7 -84°; C5-C6-C7-O8 -63°; C6-C7-O8-H31 56°; C10-C11-O12-C13 94°, 0.00
- 2: C1-N2-C3-C4 18°; C4-C5-C6-C7 -98°; C5-C6-C7-O8 -70°; C6-C7-O8-H31 172°; C10-C11-O12-C13 92°, 7.83
- 3: C1-N2-C3-C4 18°; C4-C5-C6-C7 93°; C5-C6-C7-O8 177°; C6-C7-O8-H31 65°; C10-C11-O12-C13 -97°, 8.09
- 4: C1-N2-C3-C4 -18°; C4-C5-C6-C7 -88°; C5-C6-C7-O8 -178°; C6-C7-O8-H31 -65°; C10-C11-O12-C13 92°, 8.10